# Isomers of C11H18S, calculated (gas phase, 298.15 K, from a machine-learned potential, ±0.9 kJ/mol)

isomer: relative enthalpy (kJ/mol)
- C=CC[C@H](C=C)S/C=C\C(C)C: 3
- C=CC[C@H](C=C)S/C=C/C(C)C: 0